Computed bond strengths (isolated molecules, 298.15 K, some bonds left out, from a machine-learned potential, ±0.02 eV)

CC(C=O)=NO

bond,radicals formed,bond dissociation enthalpy (eV)
C-C,[CH3] (methyl radical) + O=C[C]=NO,4.422
C-C,C[C]=NO + [CH]=O (formyl radical),3.948
N-O,CC(=[N])C=O + [OH] (hydroxyl radical),2.816
C-H,[CH2]C(C=O)=NO + [H] (hydrogen atom),3.926
C-H,CC([C]=O)=NO + [H] (hydrogen atom),4.036
O-H,CC(C=O)=N[O] + [H] (hydrogen atom),3.623

COC(=O)c1cc(NC(C)=O)ccn1

bond,radicals formed,bond dissociation enthalpy (eV)
C-O,[CH3] (methyl radical) + CC(=O)Nc1ccnc(C([O])=O)c1,3.799
C-O,C[O] (methoxy radical) + CC(=O)Nc1ccnc([C]=O)c1,4.368
C-C,CO[C]=O + CC(=O)Nc1c[c]ncc1,4.377
C-N,COC(=O)c1c[c]ccn1 + CC([NH])=O,4.821
C-N,COC(=O)c1cc([NH])ccn1 + C[C]=O (acetyl radical),3.796
C-C,COC(=O)c1cc(N[C]=O)ccn1 + [CH3] (methyl radical),3.854
C-H,[CH2]OC(=O)c1cc(NC(C)=O)ccn1 + [H] (hydrogen atom),4.297
C-H,COC(=O)c1[c]c(NC(C)=O)ccn1 + [H] (hydrogen atom),4.989
N-H,COC(=O)c1cc([N]C(C)=O)ccn1 + [H] (hydrogen atom),4.423
C-H,[CH2]C(=O)Nc1ccnc(C(=O)OC)c1 + [H] (hydrogen atom),4.251
C-H,COC(=O)c1cc(NC(C)=O)[c]cn1 + [H] (hydrogen atom),4.951
C-H,COC(=O)c1cc(NC(C)=O)c[c]n1 + [H] (hydrogen atom),4.676

c1csc(N2CCN=N2)c1

bond,radicals formed,bond dissociation enthalpy (eV)
C-N,[c]1cccs1 + C1CN=N[N]1,4.138
C-H,[c]1csc(N2CCN=N2)c1 + [H] (hydrogen atom),5.001
C-H,[c]1ccc(N2CCN=N2)s1 + [H] (hydrogen atom),5.115
C-H,[CH]1CN=NN1c1cccs1 + [H] (hydrogen atom),3.911
C-H,[CH]1CN(c2cccs2)N=N1 + [H] (hydrogen atom),3.481
C-H,[c]1ccsc1N1CCN=N1 + [H] (hydrogen atom),5.044

CS(=O)(=O)CC(N)c1ccco1

bond,radicals formed,bond dissociation enthalpy (eV)
C-S,[CH3] (methyl radical) + NC(C[S](=O)=O)c1ccco1,3.128
C-S,C[S](=O)=O + [CH2]C(N)c1ccco1,3.192
C-C,[CH2]S(C)(=O)=O + N[CH]c1ccco1,3.192
C-N,CS(=O)(=O)C[CH]c1ccco1 + [NH2] (amino radical),3.028
C-C,CS(=O)(=O)C[CH]N + [c]1ccco1,4.386
C-H,[CH2]S(=O)(=O)CC(N)c1ccco1 + [H] (hydrogen atom),4.535
C-H,CS(=O)(=O)[CH]C(N)c1ccco1 + [H] (hydrogen atom),4.379
C-H,CS(=O)(=O)C[C](N)c1ccco1 + [H] (hydrogen atom),3.300
N-H,CS(=O)(=O)CC([NH])c1ccco1 + [H] (hydrogen atom),4.417
C-H,CS(=O)(=O)CC(N)c1[c]cco1 + [H] (hydrogen atom),5.213
C-H,CS(=O)(=O)CC(N)c1c[c]co1 + [H] (hydrogen atom),5.202
C-H,CS(=O)(=O)CC(N)c1cc[c]o1 + [H] (hydrogen atom),5.203

CCc1n[nH]nc1Cl

bond,radicals formed,bond dissociation enthalpy (eV)
C-C,[CH3] (methyl radical) + [CH2]c1n[nH]nc1Cl,3.488
C-C,[CH2]C (ethyl radical) + Clc1[c]n[nH]n1,4.916
C-Cl,CCc1[c]n[nH]n1 + [Cl] (chlorine atom),4.395
C-H,[CH2]Cc1n[nH]nc1Cl + [H] (hydrogen atom),4.436
N-H,CCC1=N[N]N=C1Cl + [H] (hydrogen atom),4.558

FC(F)c1cnon1

bond,radicals formed,bond dissociation enthalpy (eV)
C-F,[F] (fluorine atom) + F[CH]c1cnon1,4.734
C-C,F[CH]F + [c]1cnon1,4.785
C-H,F[C](F)c1cnon1 + [H] (hydrogen atom),4.247
C-H,FC(F)c1[c]non1 + [H] (hydrogen atom),5.240

C1CC(C2CC2)N=N1

bond,radicals formed,bond dissociation enthalpy (eV)
C-C,[CH]1CCN=N1 + [CH]1CC1,3.694
C-H,[CH]1CC(C2CC2)N=N1 + [H] (hydrogen atom),3.728
C-H,[CH]1CN=NC1C1CC1 + [H] (hydrogen atom),4.278
C-H,C1C[C](C2CC2)N=N1 + [H] (hydrogen atom),3.486
C-H,C1CC([C]2CC2)N=N1 + [H] (hydrogen atom),4.595
C-H,[CH]1CC1C1CCN=N1 + [H] (hydrogen atom),4.718

OCc1ccc2cc(O)oc2c1

bond,radicals formed,bond dissociation enthalpy (eV)
C-O,[OH] (hydroxyl radical) + [CH2]c1ccc2cc(O)oc2c1,3.490
C-C,[CH2]O + Oc1cc2cc[c]cc2o1,4.319
C-O,OCc1ccc2c[c]oc2c1 + [OH] (hydroxyl radical),5.181
O-H,[O]Cc1ccc2cc(O)oc2c1 + [H] (hydrogen atom),4.541
C-H,O[CH]c1ccc2cc(O)oc2c1 + [H] (hydrogen atom),3.587
C-H,OCc1[c]cc2cc(O)oc2c1 + [H] (hydrogen atom),4.927
C-H,OCc1c[c]c2cc(O)oc2c1 + [H] (hydrogen atom),4.920
C-H,OCc1ccc2[c]c(O)oc2c1 + [H] (hydrogen atom),5.287
O-H,[O]c1cc2ccc(CO)cc2o1 + [H] (hydrogen atom),2.949
C-H,OCc1[c]c2oc(O)cc2cc1 + [H] (hydrogen atom),4.988